Geometry, calculated (gas phase, Å, at the energy minimum):

19
C8H7N3O
C -2.2915 1.3710 0.3043
H 3.7493 -1.9069 -1.7846
H -0.1178 -0.5648 2.0536
H 1.6069 -1.1989 0.7442
C -1.6411 1.3487 -0.9204
N 3.1513 -1.8175 -0.9819
H -3.2154 1.9119 0.4401
H 3.6360 -1.6532 -0.1172
C 2.0174 -1.0748 -1.2471
H 0.0424 0.6392 -2.0564
C -0.4500 0.6543 -1.0996
N -2.8874 0.6689 3.6902
O 1.6721 -0.7871 -2.3722
H -2.0641 1.8824 -1.7590
C 0.1087 -0.0427 -0.0252
N 1.3163 -0.7473 -0.1048
C -0.5361 -0.0303 1.2109
C -1.7262 0.6739 1.3717
C -2.3711 0.6730 2.6535

Structure: N#Cc1cccc(NC(N)=O)c1

26
C14H8ClNO2
O -0.3966 1.8464 -0.0603
N -4.9455 -3.4226 0.6823
C 2.2849 -0.2867 -1.2422
H -4.2411 -1.1223 3.1979
C 1.5268 0.8708 -1.0748
C -1.2927 0.2217 2.1840
C 3.4425 -0.2213 -2.0031
O -0.0038 -0.3619 0.2202
C 3.0834 2.1126 -2.4224
H -0.5509 0.9500 2.4725
H 1.9824 -1.2174 -0.7895
H 4.7579 0.9866 -3.1832
C -2.0687 -1.4380 0.6043
C -3.3679 -0.9420 2.5895
C -2.4155 -0.0056 2.9694
H -1.9230 -1.9875 -0.3134
C -3.1886 -1.6593 1.4072
C 3.8518 0.9667 -2.5961
C 0.2822 0.8791 -0.2660
H -2.5477 0.5525 3.8844
Cl 4.3959 -1.6480 -2.2147
H 1.3145 2.9497 -1.5147
C 1.9232 2.0704 -1.6627
C -4.1615 -2.6343 1.0060
C -1.1383 -0.4984 1.0076
H 3.3964 3.0385 -2.8822

Structure: N#Cc1cccc(OC(=O)c2cccc(Cl)c2)c1

35
C17H11F3N2OS
C 1.5539 -2.7887 -0.2510
H 0.1288 4.3259 -0.9793
F -0.1469 -1.6388 3.1888
C 1.7116 -1.6149 -1.0031
N 3.9410 -2.2200 -0.6961
F 1.4952 -0.6565 2.2018
C -1.2363 1.3950 0.1237
F 0.4814 0.3136 3.8279
C -2.3226 0.4178 -0.2282
C -0.6779 -1.3196 -1.0478
H -1.8043 -2.8413 -0.0220
H 0.7021 0.0265 -1.9829
C 0.3051 -0.4752 2.7650
S 3.1149 -3.4250 0.0996
C -1.8988 -0.5100 -1.3849
C -0.3457 1.1688 1.1741
H 1.6804 3.8536 0.9047
C -1.9184 2.8299 -1.7324
C 0.6949 2.0409 1.4645
C 0.2802 -3.2500 0.1059
C 3.1044 -1.3608 -1.2162
H -2.7352 -1.1707 -1.6159
O -0.6091 0.0190 1.9051
H -3.2151 0.9667 -0.5293
H 3.4993 -0.5180 -1.7675
H -1.7117 0.0934 -2.2738
C -0.8107 -2.5082 -0.2953
H -2.5765 -0.1799 0.6442
C 0.0085 3.4438 -0.3685
H 0.1528 -4.1540 0.6840
H 1.3682 1.8483 2.2834
N -2.6321 3.0384 -2.6206
C -1.0334 2.5545 -0.6359
C 0.8691 3.1770 0.6819
C 0.5828 -0.8814 -1.4039

Structure: N#Cc1cccc(OC(F)(F)F)c1CCc1ccc2sncc2c1